Relaxed molecules: calculated positions (Å); atoms in the order of the SMILES, hydrogens last

COC[C@@H]1CC[C@H]1Cc1ccccc1

32
COC[C@@H]1CC[C@H]1Cc1ccccc1
C 1.064 2.734 -1.393
O -0.096 2.096 -0.914
C -0.242 0.809 -1.478
C -1.427 0.122 -0.847
C -2.807 0.814 -0.853
C -3.051 0.229 0.557
C -1.523 0.054 0.695
C -0.960 -1.170 1.399
C 0.516 -1.300 1.140
C 1.417 -0.406 1.721
C 2.771 -0.457 1.412
C 3.248 -1.407 0.513
C 2.362 -2.308 -0.065
C 1.007 -2.253 0.248
H 1.026 2.864 -2.479
H 1.961 2.158 -1.141
H 1.120 3.710 -0.919
H 0.669 0.224 -1.302
H -0.386 0.894 -2.563
H -1.508 -0.887 -1.263
H -2.689 1.895 -0.817
H -3.505 0.546 -1.643
H -3.561 0.851 1.289
H -3.546 -0.741 0.502
H -1.082 0.963 1.106
H -1.476 -2.063 1.035
H -1.153 -1.100 2.472
H 1.052 0.340 2.414
H 3.454 0.243 1.873
H 4.301 -1.447 0.273
H 2.724 -3.053 -0.761
H 0.320 -2.954 -0.209

N#CCNC(=S)Nc1ccc(C(F)(F)F)cc1

25
N#CCNC(=S)Nc1ccc(C(F)(F)F)cc1
N 3.361 -2.642 -2.103
C 3.475 -1.560 -1.712
C 3.593 -0.186 -1.219
N 2.358 0.183 -0.561
C 2.267 1.334 0.143
S 3.556 2.347 0.396
N 1.034 1.638 0.643
C -0.157 0.890 0.571
C -0.184 -0.478 0.843
C -1.386 -1.173 0.782
C -2.563 -0.503 0.483
C -3.861 -1.248 0.383
F -4.871 -0.551 0.913
F -3.813 -2.426 1.009
F -4.189 -1.492 -0.894
C -2.545 0.867 0.239
C -1.346 1.559 0.272
H 3.828 0.481 -2.051
H 4.414 -0.117 -0.509
H 1.513 -0.275 -0.861
H 0.986 2.568 1.024
H 0.722 -0.991 1.132
H -1.403 -2.232 0.996
H -3.465 1.388 0.014
H -1.323 2.620 0.066

CO/C=C/C(=O)C[Si](C)(C)C

27
CO/C=C/C(=O)C[Si](C)(C)C
C -1.047 4.017 0.375
O -2.253 3.321 0.094
C -2.220 1.995 0.267
C -1.187 1.245 0.682
C -1.370 -0.218 0.792
O -2.422 -0.767 0.505
C -0.170 -1.006 1.218
Si 0.893 -1.519 -0.265
C -0.167 -2.484 -1.452
C 1.579 0.005 -1.103
C 2.295 -2.569 0.380
H -1.246 5.061 0.165
H -0.240 3.654 -0.262
H -0.770 3.893 1.422
H -3.166 1.531 0.025
H -0.227 1.668 0.938
H -0.509 -1.921 1.705
H 0.452 -0.437 1.912
H 0.409 -2.797 -2.325
H -1.012 -1.886 -1.793
H -0.572 -3.378 -0.976
H 2.219 -0.277 -1.942
H 2.179 0.602 -0.414
H 0.780 0.637 -1.490
H 2.917 -2.012 1.083
H 2.935 -2.904 -0.437
H 1.919 -3.454 0.894

C3=C4 E: O2 and C5 on opposite sides

O=C(O)C/C=C/C=C\C=C/[C@@H]1CO1

25
O=C(O)C/C=C/C=C\C=C/[C@@H]1CO1
O -2.384 2.517 -2.624
C -1.654 2.134 -1.752
O -0.327 2.083 -1.937
C -2.155 1.646 -0.399
C -2.052 0.154 -0.318
C -1.207 -0.482 0.505
C -1.020 -1.921 0.514
C 0.028 -2.561 1.068
C 1.171 -1.929 1.733
C 1.901 -0.899 1.277
C 1.710 -0.249 -0.032
C 2.657 0.745 -0.536
O 1.405 1.173 0.020
H 0.146 1.755 -1.150
H -1.564 2.101 0.397
H -3.188 1.976 -0.313
H -2.659 -0.416 -1.016
H -0.596 0.104 1.181
H -1.788 -2.518 0.034
H 0.019 -3.644 1.069
H 1.470 -2.367 2.678
H 2.705 -0.511 1.892
H 1.109 -0.784 -0.755
H 2.750 0.893 -1.604
H 3.519 1.003 0.064

C5=C6 E: C4 and C7 on opposite sides
C7=C8 Z: C6 and C9 on the same side
C9=C10 Z: C8 and C11 on the same side

Br[C@@H]1CC[C@@H]([C@@H]2CO2)C1

20
Br[C@@H]1CC[C@@H]([C@@H]2CO2)C1
Br -2.785 1.560 0.696
C -1.922 -0.161 0.296
C -1.145 -0.645 1.507
C 0.158 0.168 1.480
C 0.331 0.648 0.011
C 1.683 0.281 -0.535
C 1.913 -0.171 -1.903
O 1.904 -1.104 -0.816
C -0.846 0.032 -0.755
H -2.741 -0.806 -0.007
H -1.700 -0.549 2.437
H -0.930 -1.704 1.347
H 1.004 -0.440 1.795
H 0.093 1.022 2.151
H 0.248 1.736 -0.022
H 2.520 0.747 -0.022
H 1.075 -0.259 -2.583
H 2.881 -0.018 -2.362
H -1.176 0.629 -1.602
H -0.565 -0.963 -1.112

C5 [C@@H]: H15, C6, C9 clockwise seen from C4

CC(C)[C@@H](O)[C@@H](O)C=O

21
CC(C)[C@@H](O)[C@@H](O)C=O
C -1.874 1.071 -0.907
C -0.894 -0.060 -0.612
C -1.556 -1.153 0.217
C 0.364 0.499 0.051
O 0.108 1.108 1.312
C 1.404 -0.581 0.349
O 1.657 -1.354 -0.790
C 2.681 0.052 0.845
O 3.732 -0.141 0.279
H -1.404 1.870 -1.481
H -2.278 1.498 0.014
H -2.722 0.701 -1.480
H -0.563 -0.488 -1.561
H -0.917 -2.030 0.311
H -1.797 -0.790 1.215
H -2.483 -1.473 -0.259
H 0.815 1.229 -0.635
H -0.500 1.838 1.177
H 1.012 -1.200 1.165
H 2.611 -1.292 -0.941
H 2.606 0.697 1.729

C4 [C@@H]: H17, O5, C6 clockwise seen from C2
C6 [C@@H]: H19, O7, C8 clockwise seen from C4

OB(O)[C@@H]1C[C@@H]1/C=C/F

17
OB(O)[C@@H]1C[C@@H]1/C=C/F
O -1.431 -2.332 1.105
B -0.883 -1.078 1.069
O -1.690 -0.034 1.415
C 0.591 -0.807 0.663
C 1.255 0.499 1.046
C 0.939 0.253 -0.390
C -0.115 1.029 -1.068
C -0.034 1.337 -2.354
F -0.994 2.054 -2.967
H -0.820 -3.018 0.838
H -2.578 -0.329 1.627
H 1.255 -1.662 0.631
H 2.290 0.468 1.352
H 0.637 1.213 1.570
H 1.779 -0.011 -1.019
H -0.971 1.355 -0.495
H 0.769 1.065 -3.024

C7=C8 E: C6 and F9 on opposite sides

C/C(=C\CO)CN

18
C/C(=C\CO)CN
C -1.164 -0.796 0.818
C -0.119 0.176 0.356
C 1.121 -0.141 -0.039
C 1.718 -1.509 -0.124
O 2.088 -1.836 -1.462
C -0.548 1.619 0.361
N -1.637 1.825 -0.596
H -1.307 -0.706 1.897
H -2.114 -0.554 0.344
H -0.913 -1.830 0.598
H 1.779 0.662 -0.356
H 2.646 -1.549 0.443
H 1.048 -2.266 0.287
H 1.309 -1.723 -2.009
H 0.324 2.254 0.178
H -0.935 1.871 1.351
H -1.281 1.748 -1.540
H -2.017 2.757 -0.502

C2=C3 E: C6 and C4 on opposite sides